# Computed deprotonation enthalpy by substituent (isolated molecules, 298.15 K, from a machine-learned potential, ±0.5 kcal/mol)

| substituent | molecule | product | deprotonation enthalpy (kcal/mol) |
| --- | --- | --- | --- |
| nitro | CN(C[N+](=O)[O-])C(=O)CC=O | CN([CH-][N+](=O)[O-])C(=O)CC=O | 337.6 |
| formyl | CN(CC=O)C(=O)CC=O | CN([CH-]C=O)C(=O)CC=O | 340.3 |
| acetyl | CC(=O)CN(C)C(=O)CC=O | CC(=O)[CH-]N(C)C(=O)CC=O | 343.7 |
| carboxy | CN(CC(=O)O)C(=O)CC=O | CN([CH-]C(=O)O)C(=O)CC=O | 346.5 |
| methoxycarbonyl | COC(=O)CN(C)C(=O)CC=O | COC(=O)[CH-]N(C)C(=O)CC=O | 349.8 |
| cyano | CN(CC#N)C(=O)CC=O | CN([CH-]C#N)C(=O)CC=O | 350.2 |
| carbamoyl | CN(CC(N)=O)C(=O)CC=O | CN([CH-]C(N)=O)C(=O)CC=O | 354.0 |
| methylsulfonyl | CN(CS(C)(=O)=O)C(=O)CC=O | CN([CH-]S(C)(=O)=O)C(=O)CC=O | 356.9 |

| substituent | molecule | product | deprotonation enthalpy (kcal/mol) |
| --- | --- | --- | --- |
| nitro | N#Cc1ccc([N+](=O)[O-])[nH]1 | N#Cc1ccc([N+](=O)[O-])[n-]1 | 318.5 |
| 4-nitrophenyl | N#Cc1ccc(-c2ccc([N+](=O)[O-])cc2)[nH]1 | N#Cc1ccc(-c2ccc([N+](=O)[O-])cc2)[n-]1 | 320.3 |
| fluoro | N#Cc1ccc(F)[nH]1 | N#Cc1ccc(F)[n-]1 | 328.1 |
| methoxycarbonyl | COC(=O)c1ccc(C#N)[nH]1 | COC(=O)c1ccc(C#N)[n-]1 | 331.3 |
| hydroxy | N#Cc1ccc(O)[nH]1 | N#Cc1ccc(O)[n-]1 | 332.5 |
| benzyl | N#Cc1ccc(Cc2ccccc2)[nH]1 | N#Cc1ccc(Cc2ccccc2)[n-]1 | 336.3 |
| dimethylamino | CN(C)c1ccc(C#N)[nH]1 | CN(C)c1ccc(C#N)[n-]1 | 337.0 |
| cyclopropyl | N#Cc1ccc(C2CC2)[nH]1 | N#Cc1ccc(C2CC2)[n-]1 | 337.3 |
| aminomethyl | N#Cc1ccc(CN)[nH]1 | N#Cc1ccc(CN)[n-]1 | 337.3 |
| tert-butyl | CC(C)(C)c1ccc(C#N)[nH]1 | CC(C)(C)c1ccc(C#N)[n-]1 | 337.4 |
| amino | N#Cc1ccc(N)[nH]1 | N#Cc1ccc(N)[n-]1 | 337.6 |
| H | N#Cc1ccc[nH]1 | N#Cc1ccc[n-]1 | 338.8 |